Computed geometry (isolated molecules, Å, at the energy minimum):

NC[C@H]1CCN[C@H]1S(N)(=O)=O, C5H13N3O2S:

Rotational constants (GHz): 1.270, 1.082, 0.753

24
NC[C@H]1CCN[C@H]1S(N)(=O)=O C5H13N3O2S
N 1.753 1.442 0.060
C 1.425 0.619 1.235
C 0.078 -0.098 1.166
C -1.135 0.802 0.900
C -2.193 -0.117 0.267
N -1.541 -1.435 0.177
C -0.117 -1.270 0.191
S 0.590 -1.104 -1.461
N -0.017 0.320 -1.996
O 0.000 -2.114 -2.289
O 2.019 -1.066 -1.315
H 2.140 2.327 0.352
H 2.456 0.968 -0.491
H 1.382 1.269 2.109
H 2.207 -0.118 1.427
H -0.057 -0.567 2.144
H -1.489 1.255 1.825
H -0.861 1.603 0.217
H -2.490 0.262 -0.712
H -3.084 -0.205 0.887
H -1.859 -2.002 -0.597
H 0.393 -2.174 0.536
H -0.126 0.302 -3.001
H 0.524 1.102 -1.631

CC(=O)N[C@H]1C=CC2=CC=C[C@H]21, C10H11NO:

Rotational constants (GHz): 1.561, 0.794, 0.643

23
CC(=O)N[C@H]1C=CC2=CC=C[C@H]21 C10H11NO
C 2.473 -0.337 -2.037
C 1.195 -0.947 -1.518
O 0.403 -1.515 -2.250
N 0.989 -0.834 -0.177
C -0.279 -1.230 0.408
C -0.130 -1.303 1.917
C -0.610 -0.196 2.517
C -1.181 0.674 1.500
C -1.243 1.990 1.204
C -1.427 2.111 -0.248
C -1.434 0.888 -0.827
C -1.373 -0.143 0.254
H 2.997 -1.082 -2.629
H 3.125 0.023 -1.244
H 2.216 0.492 -2.693
H 1.574 -0.211 0.352
H -0.562 -2.172 -0.056
H 0.364 -2.126 2.413
H -0.542 0.024 3.571
H -1.094 2.820 1.879
H -1.533 3.052 -0.769
H -1.583 0.672 -1.873
H -2.343 -0.651 0.305

CC(=O)N[C@H]1C=CC2=CC=C[C@@H]21, C10H11NO:

Rotational constants (GHz): 1.897, 0.659, 0.518

23
CC(=O)N[C@H]1C=CC2=CC=C[C@@H]21 C10H11NO
C 1.112 -0.053 3.547
C 1.195 -0.148 2.043
O 2.153 0.267 1.415
N 0.125 -0.721 1.427
C 0.037 -0.772 -0.015
C -1.041 -1.726 -0.487
C -1.694 -1.251 -1.566
C -1.157 0.057 -1.894
C -0.825 0.770 -2.992
C 0.217 1.729 -2.604
C 0.543 1.570 -1.301
C -0.377 0.551 -0.708
H 0.337 -0.689 3.969
H 2.077 -0.329 3.963
H 0.912 0.981 3.820
H -0.696 -0.926 1.968
H 1.014 -1.081 -0.387
H -1.196 -2.693 -0.029
H -2.439 -1.788 -2.132
H -1.168 0.607 -4.002
H 0.668 2.440 -3.281
H 1.262 2.144 -0.739
H -1.060 1.062 -0.017

CCc1nccc([S@](C)=O)n1, C7H10N2OS:

Rotational constants (GHz): 1.886, 0.614, 0.503

21
CCc1nccc([S@](C)=O)n1 C7H10N2OS
C 0.403 0.013 -2.987
C 0.065 1.226 -2.122
C -0.518 0.791 -0.814
N -1.826 0.505 -0.792
C -2.330 0.075 0.364
C -1.558 -0.082 1.509
C -0.223 0.236 1.358
S 0.868 0.127 2.788
C 1.926 -1.142 2.077
O 0.076 -0.505 3.867
N 0.317 0.675 0.226
H 0.823 0.325 -3.941
H -0.492 -0.576 -3.181
H 1.132 -0.624 -2.485
H 0.960 1.813 -1.926
H -0.665 1.852 -2.633
H -3.389 -0.151 0.371
H -1.946 -0.427 2.455
H 2.709 -1.337 2.804
H 1.324 -2.033 1.913
H 2.343 -0.761 1.148

C[C@H](O)[Si](C)(C)C, C5H14OSi:

Rotational constants (GHz): 2.371, 1.639, 1.422

21
C[C@H](O)[Si](C)(C)C C5H14OSi
C 2.215 0.502 -0.014
C 0.914 0.574 -0.797
O 0.521 1.939 -1.017
Si -0.556 -0.254 0.065
C -2.055 -0.059 -1.025
C -0.153 -2.065 0.301
C -0.834 0.575 1.713
H 2.512 -0.533 0.157
H 3.026 0.993 -0.557
H 2.110 0.997 0.952
H 1.060 0.079 -1.767
H 1.242 2.390 -1.462
H -2.272 0.998 -1.179
H -2.934 -0.530 -0.583
H -1.889 -0.512 -2.004
H 0.702 -2.207 0.964
H -1.001 -2.593 0.739
H 0.077 -2.546 -0.651
H -1.697 0.148 2.226
H -1.016 1.641 1.572
H 0.030 0.464 2.369

CC(=O)O[C@H](O)CN, C4H9NO3:

Rotational constants (GHz): 3.891, 1.308, 1.097

17
CC(=O)O[C@H](O)CN C4H9NO3
C -0.116 -2.472 1.227
C 0.290 -1.587 0.090
O 1.036 -1.905 -0.808
O -0.268 -0.371 0.183
C 0.058 0.528 -0.905
O 1.409 0.826 -0.916
C -0.729 1.798 -0.664
N -0.375 2.521 0.543
H -1.200 -2.539 1.275
H 0.319 -3.456 1.091
H 0.231 -2.037 2.162
H -0.248 0.028 -1.826
H 1.866 0.018 -1.173
H -0.568 2.446 -1.525
H -1.787 1.544 -0.633
H 0.615 2.727 0.530
H -0.533 1.931 1.350